## Bond dissociation enthalpy by substituent, calculated (gas phase, 298.15 K, ±0.6 kcal/mol)

substituent	molecule	product	bond dissociation enthalpy (kcal/mol)
chloro	CC(C)c1cc2cccc(Cl)c2[nH]1	CC(C)c1cc2c[c]cc(Cl)c2[nH]1 + [H]	112.3
dimethylamino	CC(C)c1cc2cccc(N(C)C)c2[nH]1	CC(C)c1cc2c[c]cc(N(C)C)c2[nH]1 + [H]	112.5
ethyl	CCc1cccc2cc(C(C)C)[nH]c12	CCc1c[c]cc2cc(C(C)C)[nH]c12 + [H]	112.8
H	CC(C)c1cc2ccccc2[nH]1	CC(C)c1cc2c[c]ccc2[nH]1 + [H]	112.9
carbamoyl	CC(C)c1cc2cccc(C(N)=O)c2[nH]1	CC(C)c1cc2c[c]cc(C(N)=O)c2[nH]1 + [H]	113.1
methylsulfonyl	CC(C)c1cc2cccc(S(C)(=O)=O)c2[nH]1	CC(C)c1cc2c[c]cc(S(C)(=O)=O)c2[nH]1 + [H]	113.5
cyano	CC(C)c1cc2cccc(C#N)c2[nH]1	CC(C)c1cc2c[c]cc(C#N)c2[nH]1 + [H]	113.6
trifluoromethyl	CC(C)c1cc2cccc(C(F)(F)F)c2[nH]1	CC(C)c1cc2c[c]cc(C(F)(F)F)c2[nH]1 + [H]	113.6

substituent	molecule	product	bond dissociation enthalpy (kcal/mol)
ethynyl	C#Cc1cccc(S(=O)(=O)NCBr)c1	C#Cc1cccc(S(=O)(=O)N[CH]Br)c1 + [H]	96.5
formyl	O=Cc1cccc(S(=O)(=O)NCBr)c1	O=Cc1cccc(S(=O)(=O)N[CH]Br)c1 + [H]	96.6
acetyl	CC(=O)c1cccc(S(=O)(=O)NCBr)c1	CC(=O)c1cccc(S(=O)(=O)N[CH]Br)c1 + [H]	96.6
trifluoromethyl	O=S(=O)(NCBr)c1cccc(C(F)(F)F)c1	O=S(=O)(N[CH]Br)c1cccc(C(F)(F)F)c1 + [H]	96.7
nitro	O=[N+]([O-])c1cccc(S(=O)(=O)NCBr)c1	O=[N+]([O-])c1cccc(S(=O)(=O)N[CH]Br)c1 + [H]	96.8
acetamido	CC(=O)Nc1cccc(S(=O)(=O)NCBr)c1	CC(=O)Nc1cccc(S(=O)(=O)N[CH]Br)c1 + [H]	97.5
amino	Nc1cccc(S(=O)(=O)NCBr)c1	Nc1cccc(S(=O)(=O)N[CH]Br)c1 + [H]	98.0
ethyl	CCc1cccc(S(=O)(=O)NCBr)c1	CCc1cccc(S(=O)(=O)N[CH]Br)c1 + [H]	98.5

substituent	molecule	product	bond dissociation enthalpy (kcal/mol)
cyclobutyl	SCOCOCC1CCC1	[O]CS + [CH2]OCC1CCC1	88.2
H	COCOCS	[CH2]OC + [O]CS	88.8
vinyl	C=CCOCOCS	[CH2]OCC=C + [O]CS	88.9
mercapto	SCOCOCS	[O]CS + [CH2]OCS	89.2
difluoromethyl	FC(F)COCOCS	[CH2]OCC(F)F + [O]CS	89.5
2-oxopropyl	CC(=O)CCOCOCS	[CH2]OCCC(C)=O + [O]CS	90.2